# Proton affinities (calculated, gas phase, 298.15 K, ±0.4 kcal/mol)

## O=C(OC1CCNCO1)c1cccc2ccccc12

| ion formed | atom | proton affinity (kcal/mol) |
| --- | --- | --- |
| O=C(OC1CC[NH2+]CO1)c1cccc2ccccc12 | N | 221.0 |
| [OH+]=C(OC1CCNCO1)c1cccc2ccccc12 | O | 214.1 |

## Clc1ccc(N2CCCO2)cc1

| ion formed | atom | proton affinity (kcal/mol) |
| --- | --- | --- |
| Clc1ccc([NH+]2CCCO2)cc1 | N | 217.7 |

## CON1C=CCC1

| ion formed | atom | proton affinity (kcal/mol) |
| --- | --- | --- |
| CO[NH+]1C=CCC1 | N | 217.4 |

## C=CC(N)C(=O)O

| ion formed | atom | proton affinity (kcal/mol) |
| --- | --- | --- |
| C=CC([NH3+])C(=O)O | N | 215.5 |
| C=CC(N)C(O)=[OH+] | O | 201.6 |

## CS(=O)(=O)CC(=O)c1cccc(Cl)c1

| ion formed | atom | proton affinity (kcal/mol) |
| --- | --- | --- |
| CS(=O)(=O)CC(=[OH+])c1cccc(Cl)c1 | O | 195.6 |

## FC(F)CO[SiH2]S

| ion formed | atom | proton affinity (kcal/mol) |
| --- | --- | --- |
| FC(F)CO[SiH2][SH2+] | S | 188.4 |
| FC(F)C[OH+][SiH2]S | O | 183.9 |

## CC(N=O)P(C)C

| ion formed | atom | proton affinity (kcal/mol) |
| --- | --- | --- |
| CC(N=O)[PH+](C)C | P | 219.2 |

## BrC1CCC=CC1C1CO1

| ion formed | atom | proton affinity (kcal/mol) |
| --- | --- | --- |
| BrC1CCC=CC1C1C[OH+]1 | O | 197.9 |

## COC(C)(O)SC

| ion formed | atom | proton affinity (kcal/mol) |
| --- | --- | --- |
| C[OH+]C(C)(O)SC | O | 195.4 |

## C#CCCC(=N)N

| ion formed | atom | proton affinity (kcal/mol) |
| --- | --- | --- |
| C#CCCC(N)=[NH2+] | N | 236.1 |

## O=C(O)Cc1ccc(F)cc1

| ion formed | atom | proton affinity (kcal/mol) |
| --- | --- | --- |
| OC(=[OH+])Cc1ccc(F)cc1 | O | 195.8 |

## O=C(O)NC(F)(F)F

| ion formed | atom | proton affinity (kcal/mol) |
| --- | --- | --- |
| OC(=[OH+])NC(F)(F)F | O | 185.0 |
| O=C([OH2+])NC(F)(F)F | O | 157.2 |